Effects of one substituent (computed, gas phase, 298.15 K, ±0.02 eV):

Bond dissociation enthalpy:

substituent,molecule,product,bond dissociation enthalpy (eV)
acetamido,CC(=O)NCC(C)CC1CC1,[CH2]C(CNC(C)=O)CC1CC1 + [H],4.366
tert-butyl,CC(CC1CC1)CC(C)(C)C,[CH2]C(CC1CC1)CC(C)(C)C + [H],4.390
isopropyl,CC(C)CC(C)CC1CC1,[CH2]C(CC(C)C)CC1CC1 + [H],4.398
aminomethyl,CC(CCN)CC1CC1,[CH2]C(CCN)CC1CC1 + [H],4.399
amino,CC(CN)CC1CC1,[CH2]C(CN)CC1CC1 + [H],4.403
methylsulfonyl,CC(CC1CC1)CS(C)(=O)=O,[CH2]C(CC1CC1)CS(C)(=O)=O + [H],4.406
cyano,CC(CC#N)CC1CC1,[CH2]C(CC#N)CC1CC1 + [H],4.417
formyl,CC(CC=O)CC1CC1,[CH2]C(CC=O)CC1CC1 + [H],4.420
methoxy,COCC(C)CC1CC1,[CH2]C(COC)CC1CC1 + [H],4.422
methoxycarbonyl,COC(=O)CC(C)CC1CC1,[CH2]C(CC(=O)OC)CC1CC1 + [H],4.424
trifluoromethyl,CC(CC1CC1)CC(F)(F)F,[CH2]C(CC1CC1)CC(F)(F)F + [H],4.424
chloro,CC(CCl)CC1CC1,[CH2]C(CCl)CC1CC1 + [H],4.429

substituent,molecule,product,bond dissociation enthalpy (eV)
acetamido,CC(=O)NCOc1cccc(C(F)(F)F)c1,CC(=O)NCOc1cc[c]c(C(F)(F)F)c1 + [H],4.989
hydroxy,OCOc1cccc(C(F)(F)F)c1,OCOc1cc[c]c(C(F)(F)F)c1 + [H],4.989
methylthio,CSCOc1cccc(C(F)(F)F)c1,CSCOc1cc[c]c(C(F)(F)F)c1 + [H],4.990
vinyl,C=CCOc1cccc(C(F)(F)F)c1,C=CCOc1cc[c]c(C(F)(F)F)c1 + [H],4.991
dimethylamino,CN(C)COc1cccc(C(F)(F)F)c1,CN(C)COc1cc[c]c(C(F)(F)F)c1 + [H],4.992
chloro,FC(F)(F)c1cccc(OCCl)c1,FC(F)(F)c1[c]ccc(OCCl)c1 + [H],4.993
acetyl,CC(=O)COc1cccc(C(F)(F)F)c1,CC(=O)COc1cc[c]c(C(F)(F)F)c1 + [H],4.994
carboxy,O=C(O)COc1cccc(C(F)(F)F)c1,O=C(O)COc1cc[c]c(C(F)(F)F)c1 + [H],4.995
hydroxymethyl,OCCOc1cccc(C(F)(F)F)c1,OCCOc1cc[c]c(C(F)(F)F)c1 + [H],4.995
methoxycarbonyl,COC(=O)COc1cccc(C(F)(F)F)c1,COC(=O)COc1cc[c]c(C(F)(F)F)c1 + [H],4.996
cyano,N#CCOc1cccc(C(F)(F)F)c1,N#CCOc1cc[c]c(C(F)(F)F)c1 + [H],4.996
carbamoyl,NC(=O)COc1cccc(C(F)(F)F)c1,NC(=O)COc1cc[c]c(C(F)(F)F)c1 + [H],4.999

Proton affinity:

substituent,molecule,product,proton affinity (eV)
cyano,N#CCNC(=O)NCF,N#CCNC(=[OH+])NCF,8.736
nitro,O=C(NCF)NC[N+](=O)[O-],O=[N+]([O-])CNC(=[OH+])NCF,8.740
trifluoromethyl,O=C(NCF)NCC(F)(F)F,[OH+]=C(NCF)NCC(F)(F)F,8.880
fluoro,O=C(NCF)NCF,[OH+]=C(NCF)NCF,8.895
formyl,O=CCNC(=O)NCF,O=CCNC(=[OH+])NCF,9.128
H,CNC(=O)NCF,CNC(=[OH+])NCF,9.138
methyl,CCNC(=O)NCF,CCNC(=[OH+])NCF,9.181
ethyl,CCCNC(=O)NCF,CCCNC(=[OH+])NCF,9.246
cyclopropyl,O=C(NCF)NCC1CC1,[OH+]=C(NCF)NCC1CC1,9.416
methoxycarbonyl,COC(=O)CNC(=O)NCF,COC(=O)CNC(=[OH+])NCF,9.476
carbamoyl,NC(=O)CNC(=O)NCF,NC(=O)CNC(=[OH+])NCF,9.616
acetamido,CC(=O)NCNC(=O)NCF,CC(=O)NCNC(=[OH+])NCF,9.686